## Bonds broken and formed, calculated (gas phase, 298.15 K, bond dissociation enthalpies in kJ/mol, ±2 kJ/mol)

O=CCC=NCc1ccccc1 + methane, C → CN=CCC=O + toluene, Cc1ccccc1
Broken: N-C in O=CCC=NCc1ccccc1 264.9, C-H in methane, C 438.0
Formed: N-C in CN=CCC=O 314.3, C-H in toluene, Cc1ccccc1 374.7
ΔH = 702.9 - 689.0 = 13.9 kJ/mol